**Calculated effects of one substituent (gas phase, 298.15 K, machine-learned potential, ±0.5 kcal/mol)**

Bond dissociation enthalpy:

| substituent | molecule | product | bond dissociation enthalpy (kcal/mol) |
| --- | --- | --- | --- |
| methyl | CCC(C)CC(=O)OC | CC[CH]CC(=O)OC + [CH3] | 88.4 |
| formyl | COC(=O)CC(C)CC=O | COC(=O)C[CH]CC=O + [CH3] | 88.9 |
| benzyl | COC(=O)CC(C)CCc1ccccc1 | COC(=O)C[CH]CCc1ccccc1 + [CH3] | 89.0 |
| carboxy | COC(=O)CC(C)CC(=O)O | COC(=O)C[CH]CC(=O)O + [CH3] | 89.6 |
| methoxy | COCC(C)CC(=O)OC | COC[CH]CC(=O)OC + [CH3] | 90.1 |
| amino | COC(=O)CC(C)CN | COC(=O)C[CH]CN + [CH3] | 90.1 |
| fluoro | COC(=O)CC(C)CF | COC(=O)C[CH]CF + [CH3] | 90.2 |
| ethynyl | C#CCC(C)CC(=O)OC | C#CC[CH]CC(=O)OC + [CH3] | 90.6 |

Deprotonation enthalpy:

| substituent | molecule | product | deprotonation enthalpy (kcal/mol) |
| --- | --- | --- | --- |
| methylsulfonyl | CS(=O)(=O)CC(C(=O)O)S(C)(=O)=O | CS(=O)(=O)CC(C(=O)[O-])S(C)(=O)=O | 315.7 |
| cyano | CS(=O)(=O)C(CC#N)C(=O)O | CS(=O)(=O)C(CC#N)C(=O)[O-] | 318.8 |
| cyanomethyl | CS(=O)(=O)C(CCC#N)C(=O)O | CS(=O)(=O)C(CCC#N)C(=O)[O-] | 319.2 |
| methoxycarbonyl | COC(=O)CC(C(=O)O)S(C)(=O)=O | COC(=O)CC(C(=O)[O-])S(C)(=O)=O | 325.6 |
| 4-methylphenyl | Cc1ccc(CC(C(=O)O)S(C)(=O)=O)cc1 | Cc1ccc(CC(C(=O)[O-])S(C)(=O)=O)cc1 | 326.5 |
| H | CC(C(=O)O)S(C)(=O)=O | CC(C(=O)[O-])S(C)(=O)=O | 328.6 |

| substituent | molecule | product | deprotonation enthalpy (kcal/mol) |
| --- | --- | --- | --- |
| nitro | COCOC(=O)NC[N+](=O)[O-] | COCOC(=O)N[CH-][N+](=O)[O-] | 346.4 |
| formyl | COCOC(=O)NCC=O | COCOC(=O)N[CH-]C=O | 350.0 |
| acetyl | COCOC(=O)NCC(C)=O | COCOC(=O)N[CH-]C(C)=O | 352.7 |
| carboxy | COCOC(=O)NCC(=O)O | COCOC(=O)N[CH-]C(=O)O | 356.8 |
| methylsulfonyl | COCOC(=O)NCS(C)(=O)=O | COCOC(=O)N[CH-]S(C)(=O)=O | 358.7 |
| methoxycarbonyl | COCOC(=O)NCC(=O)OC | COCOC(=O)N[CH-]C(=O)OC | 359.4 |
| cyano | COCOC(=O)NCC#N | COCOC(=O)N[CH-]C#N | 359.5 |
| carbamoyl | COCOC(=O)NCC(N)=O | COCOC(=O)N[CH-]C(N)=O | 364.3 |